Relaxed molecules: calculated positions (Å); atoms in no particular order

27
C11H12O3S
H 2.841 2.432 -0.434
H -2.451 -3.684 0.022
H -3.206 -1.628 -1.129
H -1.615 0.195 -1.587
C 1.137 1.327 0.316
C 1.755 2.523 -0.395
H -1.572 0.822 2.773
H 0.197 0.641 2.894
C -1.279 -0.696 -1.075
O 0.356 0.946 -3.105
C -0.662 0.582 2.228
C -1.751 -2.885 -0.176
H 1.473 3.472 0.052
C 0.476 -1.985 -0.056
H 1.738 0.990 1.160
C -0.419 -3.016 0.200
C 0.809 1.231 -2.038
H 1.513 -2.088 0.238
O 1.238 2.478 -1.735
H 2.031 -0.104 -0.977
H -0.747 -0.396 1.762
C -2.175 -1.727 -0.820
C 1.030 0.319 -0.835
S -0.491 1.865 0.982
C 0.054 -0.813 -0.681
O -0.202 3.117 1.725
H -0.077 -3.918 0.688

Bonds of each atom but hydrogen, with their lengths:
C5: C6 1.522, H15 1.090, C23 1.534, S24 1.839
C6: H1 1.091, C5 1.522, H13 1.086, O19 1.437
C9: H4 1.081, C22 1.390, C25 1.395
O10: C17 1.194
C11: H7 1.088, H8 1.089, H21 1.087, S24 1.797
C12: H2 1.081, C16 1.390, C22 1.391
C14: C16 1.389, H18 1.083, C25 1.394
C16: C12 1.390, C14 1.389, H27 1.081
C17: O10 1.194, O19 1.353, C23 1.526
O19: C6 1.437, C17 1.353
C22: H3 1.081, C9 1.390, C12 1.391
C23: C5 1.534, C17 1.526, H20 1.096, C25 1.503
S24: C5 1.839, C11 1.797, O26 1.484
C25: C9 1.395, C14 1.394, C23 1.503
O26: S24 1.484

Double bonds: O10=C17, S24=O26
Aromatic bonds: C9:C22, C9:C25, C12:C16, C12:C22, C14:C16, C14:C25

SMILES: C[S@@](=O)[C@@H]1COC(=O)[C@@H]1c1ccccc1

Atoms in the order of the SMILES: C11, S24, O26, C5, C6, O19, C17, O10, C23, C25, C14, C16, C12, C22, C9

24
C10H9F3N2
N -1.674 -1.268 -0.033
C -0.309 -0.869 0.292
C 0.628 -2.017 0.197
C -0.273 -0.253 1.704
C 1.470 0.328 -1.082
H 2.194 -0.409 -0.763
H 0.700 0.205 1.875
C 0.944 2.315 -2.341
H -1.985 -2.013 0.574
C -0.383 2.212 -1.940
C -0.786 1.172 -1.110
C 0.141 0.223 -0.678
C -0.524 -1.177 2.873
F 0.464 -2.053 3.050
H -1.033 0.525 1.731
F -0.631 -0.462 3.998
H -1.817 1.085 -0.800
C 1.869 1.372 -1.910
H 1.255 3.124 -2.986
N 1.321 -2.935 0.083
H -1.710 -1.606 -0.986
H -1.109 2.940 -2.272
F -1.658 -1.882 2.746
H 2.901 1.442 -2.220

Bonds of each atom but hydrogen, with their lengths:
N1: C2 1.459, H9 1.010, H21 1.012
C2: N1 1.459, C3 1.485, C4 1.541, C12 1.528
C3: C2 1.485, N20 1.156
C4: C2 1.541, H7 1.089, C13 1.511, H15 1.088
C5: H6 1.081, C12 1.393, C18 1.391
C8: C10 1.390, C18 1.389, H19 1.080
C10: C8 1.390, C11 1.390, H22 1.080
C11: C10 1.390, C12 1.395, H17 1.080
C12: C2 1.528, C5 1.393, C11 1.395
C13: C4 1.511, F14 1.332, F16 1.337, F23 1.341
F14: C13 1.332
F16: C13 1.337
C18: C5 1.391, C8 1.389, H24 1.080
N20: C3 1.156
F23: C13 1.341

Triple bond: C3#N20
Aromatic bonds: C5:C12, C5:C18, C8:C10, C8:C18, C10:C11, C11:C12

SMILES: N#C[C@@](N)(CC(F)(F)F)c1ccccc1

Atoms in the order of the SMILES: N20, C3, C2, N1, C4, C13, F16, F23, F14, C12, C11, C10, C8, C18, C5